# Enthalpies of isomers, computed (isolated molecules, 298.15 K)

## C18H25N3O2 (±4 kJ/mol)

isomer: enthalpy above the lowest of these (kJ/mol)
- C#C[C@@H]1CC[C@@H]([C@@H](O)[C@H]2CCCC[C@@H]2CO)c2nncnc2C1: 240.6
- COC(=O)CC(C)(C)Nc1ccnc(C#CCN2CCCC2)c1: 166.2
- Cn1nc2cc(C[C@@H](C=O)C3CCCCCC3)cc(CO)c2n1: 95.1
- COC(=O)c1ccc2[nH]nc([C@@H](C)[C@@H]3CCCCCCN3)c2c1: 0.0

## C6H7NO (±1.5 kJ/mol)

- C#CC/C(C=O)=N\C: 146.1
- C#CCC[C@@H](O)C#N: 97.8
- C=C[C@@H](C=O)CC#N: 0.0